## Geometry, calculated (isolated molecules, Å, at the energy minimum)

35
C11H20N2O2
H -0.6027 2.4909 0.7584
C -1.7211 0.1728 -0.3112
H 0.8616 -1.6303 2.3885
H 1.7124 -0.1129 2.1320
H 2.8395 -1.2333 -1.2050
C -0.6740 1.6921 -1.8644
C 3.0291 -1.8599 2.0656
H -3.5065 -0.3088 -1.9982
C -2.6680 -1.0177 -0.4354
C 0.3907 -0.7998 -0.2020
H 0.3274 1.5541 -1.4416
N -0.5623 -0.2433 0.4508
O -3.8234 -0.7180 -1.1879
C 2.6614 -1.7927 -0.2874
H -2.1024 -1.8392 -0.8886
H 2.5438 -2.8491 -0.5464
O -1.4424 0.5072 -1.6815
H -0.6865 3.7711 -1.3687
H -2.9912 -1.3245 0.5572
C 3.7665 -1.6136 0.7487
H -0.5764 1.8076 -2.9423
H -2.0738 3.4568 0.7312
H 0.3896 -0.9057 -1.2881
N 1.4863 -1.2896 0.4105
H 3.5581 -1.4747 2.9340
C 1.6856 -1.1684 1.8471
H 4.1369 -0.5882 0.7167
C -1.5633 2.6203 0.2536
C -2.3853 1.3475 0.3977
H -3.3754 1.4912 -0.0377
H 2.8768 -2.9306 2.2076
H 4.6044 -2.2882 0.5880
C -1.3281 2.9000 -1.2245
H -2.2796 3.1010 -1.7223
H -2.5077 1.0758 1.4457

Structure: OC[C@]1(/N=C/N2CCCC2)CCCCO1

28
C8H16O2P2
C -1.7999 0.6495 2.2959
H -2.4803 -0.1907 2.1602
H -1.9786 -1.2467 -0.5484
O -0.1216 -2.8860 -0.3436
O 0.1540 1.2496 -0.8648
H -3.0597 0.8587 -0.6611
H -1.8281 0.9362 3.3470
C 2.7278 -2.4936 -0.2554
H 1.8802 -1.4087 -2.8036
H -0.7874 0.3328 2.0439
C -2.1763 1.4568 -0.4376
H 2.5376 -2.9718 0.7065
H -2.1790 2.3414 -1.0744
C -1.0058 -0.7741 -0.5883
C -0.8690 3.1416 1.4406
C 2.1651 -0.5674 -2.1725
H 0.7207 -3.3465 -0.3189
P 1.8137 -0.8908 -0.3977
H 3.7897 -2.2494 -0.2786
H -0.7852 3.4848 2.4719
H 3.2368 -0.3958 -2.2732
H 2.5425 -3.1994 -1.0702
H 1.6335 0.3274 -2.4800
H -0.9811 4.0164 0.8011
C -0.9159 0.6773 -0.6692
C 0.0938 -1.5544 -0.4907
P -2.3657 2.0925 1.3069
H 0.0380 2.6101 1.1545

Structure: CP(C)CC(=O)/C=C(/O)P(C)C